# Geometry, calculated (isolated molecules, Å, at the energy minimum)

## C[S@@](=O)CC[C@H](Cl)c1ccc(F)cc1, C10H12ClFOS

Rotational constants (GHz): 0.657, 0.359, 0.263

26
C[S@@](=O)CC[C@H](Cl)c1ccc(F)cc1
C 1.559 2.494 -2.192
S 2.287 1.116 -1.304
O 2.261 1.485 0.136
C 0.925 -0.036 -1.592
C 1.166 -1.378 -0.907
C 1.018 -1.324 0.613
Cl 1.374 -2.972 1.247
C -0.343 -0.866 1.056
C -1.476 -1.657 0.862
C -2.734 -1.196 1.224
C -2.839 0.068 1.780
F -4.055 0.518 2.134
C -1.740 0.877 1.989
C -0.485 0.400 1.621
H 2.245 3.331 -2.086
H 0.600 2.734 -1.737
H 1.446 2.235 -3.243
H 0.009 0.441 -1.239
H 0.869 -0.169 -2.674
H 2.161 -1.751 -1.153
H 0.446 -2.101 -1.296
H 1.775 -0.675 1.041
H -1.371 -2.651 0.448
H -3.620 -1.799 1.092
H -1.867 1.854 2.431
H 0.391 1.022 1.750

## C[S@@](=O)CC[C@@H](Cl)c1ccncc1, C9H12ClNOS

Rotational constants (GHz): 1.208, 0.320, 0.281

25
C[S@@](=O)CC[C@@H](Cl)c1ccncc1
C 3.943 -1.747 -0.642
S 2.552 -0.778 -1.223
O 1.459 -1.738 -1.527
C 2.167 -0.012 0.369
C 0.795 0.651 0.309
C -0.353 -0.326 0.546
Cl -0.276 -0.926 2.243
C -1.685 0.311 0.274
C -2.244 1.267 1.117
C -3.450 1.852 0.758
N -4.121 1.552 -0.359
C -3.576 0.634 -1.158
C -2.372 -0.008 -0.890
H 4.712 -1.081 -0.252
H 3.588 -2.433 0.125
H 4.327 -2.301 -1.494
H 2.201 -0.776 1.147
H 2.956 0.719 0.548
H 0.643 1.111 -0.672
H 0.735 1.449 1.049
H -0.222 -1.204 -0.079
H -1.761 1.539 2.046
H -3.905 2.596 1.399
H -4.132 0.395 -2.056
H -1.980 -0.747 -1.577

## C[S@@](=O)CC[C@H](Cl)c1ccncc1, C9H12ClNOS

Rotational constants (GHz): 0.782, 0.452, 0.333

25
C[S@@](=O)CC[C@H](Cl)c1ccncc1
C 0.791 2.483 -2.418
S 0.835 2.499 -0.625
O -0.580 2.527 -0.169
C 1.427 0.802 -0.438
C 1.530 0.397 1.029
C 0.176 0.175 1.705
Cl 0.490 -0.268 3.418
C -0.641 -0.890 1.027
C -1.738 -0.533 0.251
C -2.441 -1.533 -0.414
N -2.127 -2.828 -0.359
C -1.070 -3.157 0.391
C -0.303 -2.239 1.095
H 1.799 2.355 -2.807
H 0.390 3.444 -2.730
H 0.135 1.678 -2.745
H 0.749 0.151 -0.993
H 2.413 0.775 -0.905
H 2.081 1.153 1.591
H 2.098 -0.532 1.095
H -0.389 1.101 1.735
H -2.023 0.505 0.152
H -3.301 -1.279 -1.020
H -0.828 -4.211 0.433
H 0.526 -2.574 1.702

## C[S@@](=O)CC[C@@H](S)Cl, C4H9ClOS2

Rotational constants (GHz): 2.109, 0.628, 0.535

17
C[S@@](=O)CC[C@@H](S)Cl
C -0.639 -0.040 2.807
S -0.760 -0.613 1.112
O -2.154 -0.372 0.664
C 0.236 0.716 0.394
C 0.122 0.689 -1.121
C 0.619 -0.598 -1.761
S 0.436 -0.443 -3.544
Cl 2.324 -0.926 -1.286
H -1.076 0.954 2.868
H -1.203 -0.738 3.420
H 0.406 -0.034 3.113
H 1.264 0.576 0.728
H -0.158 1.656 0.782
H -0.926 0.809 -1.399
H 0.682 1.529 -1.536
H 0.057 -1.458 -1.410
H 0.770 -1.705 -3.832